Electron affinities of radicals (calculated, gas phase, 298.15 K, ±0.5 kcal/mol):

radical: anion; electron affinity (kcal/mol)
[NH]CCC(CC=O)c1ccc(F)cc1: [NH-]CCC(CC=O)c1ccc(F)cc1; 30.8
O=C(O)[C](O)S: O=C(O)[C-](O)S; 38.9
C=CCC(C=C)[N]C=Cc1ccc(F)cc1: C=CCC(C=C)[N-]C=Cc1ccc(F)cc1; 42.1
CC(C)[C]1CC(O)OC1=O: CC(C)[C-]1CC(O)OC1=O; 42.5
CC(C)CC(C)C[O]: CC(C)CC(C)C[O-]; 44.6
NCCC([CH]C=O)c1ccc(F)cc1: NCCC([CH-]C=O)c1ccc(F)cc1; 50.6
[CH2]S(=O)(=O)c1ccc(O)c(-c2ccccc2)c1: [CH2-]S(=O)(=O)c1ccc(O)c(-c2ccccc2)c1; 53.7
[CH2]S(=O)(=O)c1cocc1C: [CH2-]S(=O)(=O)c1cocc1C; 55.2
O=C(O)C(O)[S]: O=C(O)C(O)[S-]; 71.5
CS(=O)(=O)c1ccc([O])c(-c2ccccc2)c1: CS(=O)(=O)c1ccc([O-])c(-c2ccccc2)c1; 75.3
[O]C(S)C(=O)O: O=C(O)C([O-])S; 85.0